**Spiral of single atoms of S and Zn, Zn14S15, calculated**

Start (Å):
S (-0.53, 1.12, -0.01); Zn (-2.00, -0.03, -0.05); S (-1.51, -1.99, -0.00); Zn (0.23, -3.04, 0.00); S (2.12, -2.73, 0.10); Zn (3.63, -1.10, 0.15); S (3.88, 0.68, -0.14); Zn (3.35, 2.57, 0.05); S (2.02, 4.07, -0.01); Zn (0.09, 4.85, 0.01); S (-1.86, 4.71, 0.03); Zn (-3.61, 3.78, -0.01); S (-5.20, 2.38, 0.05); Zn (-5.76, 0.61, -0.02); S (-5.80, -1.58, -0.01); Zn (-5.25, -3.49, -0.04); S (-3.98, -5.17, -0.05); Zn (-2.35, -6.22, -0.06); S (-0.23, -6.71, -0.05); Zn (1.69, -6.75, 0.04); S (3.60, -6.05, 0.06); Zn (5.19, -5.01, 0.00); S (6.67, -3.49, 0.01); Zn (7.46, -1.61, -0.09); S (7.68, 0.32, 0.04); Zn (7.63, 2.35, -0.09); S (6.83, 4.16, 0.05); Zn (5.75, 5.89, -0.03); S (4.39, 7.29, 0.01)

Relaxed: Zn14S15
Energy released: 469 kcal/mol, ±2%

Relaxed positions (Å):
S (0.56, 0.58, 1.08); Zn (0.07, -1.06, -0.30); S (-1.80, -1.93, -1.25); Zn (-0.39, -3.58, -1.64); S (1.76, -2.58, -1.08); Zn (3.64, -1.29, -1.20); S (3.92, 0.87, -1.14); Zn (2.20, 1.96, 0.04); S (1.67, 3.87, -1.30); Zn (-0.14, 4.33, -0.27); S (-1.94, 3.96, 0.89); Zn (-1.18, 1.83, 0.54); S (-2.60, 1.96, -1.24); Zn (-3.85, 0.48, -0.24); S (-4.86, -1.00, 0.87); Zn (-3.32, -2.56, 0.57); S (-3.09, -4.48, 1.68); Zn (-1.56, -5.25, 0.48); S (0.01, -5.70, -0.99); Zn (1.90, -4.73, -0.07); S (3.58, -5.48, 1.11); Zn (4.78, -4.01, 0.17); S (5.66, -2.51, -1.15); Zn (6.38, -0.85, 0.12); S (6.97, 0.70, 1.42); Zn (5.06, 1.67, 0.85); S (3.51, 3.03, 1.70); Zn (3.26, 4.76, 0.25); S (3.90, 6.82, 0.05)

**Star of single atoms of Cl, Cl20**

Start (Å):
Cl (-0.74, 5.44, -0.09); Cl (-1.35, 3.44, -0.02); Cl (-2.10, 1.28, -0.03); Cl (-2.79, -0.77, -0.03); Cl (-3.32, -2.73, 0.13); Cl (-4.01, -4.77, -0.07); Cl (-1.96, -4.34, -0.01); Cl (-0.21, -3.06, 0.03); Cl (1.53, -1.77, -0.02); Cl (3.37, -0.46, -0.09); Cl (5.08, 0.80, 0.06); Cl (6.79, 2.05, -0.01); Cl (3.28, 2.36, -0.05); Cl (1.04, 2.34, -0.03); Cl (-3.32, 2.33, -0.01); Cl (-5.40, 2.44, -0.08); Cl (-5.04, 0.79, 0.07); Cl (1.91, -4.19, -0.09); Cl (3.77, -5.59, 0.06); Cl (3.34, -2.87, 0.06)

Relaxed: 10 Cl2 (chlorine)
Energy released: 2579 kJ/mol, ±2%

Relaxed positions (Å):
Cl -0.10 6.06 -0.26
Cl -0.83 4.21 -0.17
Cl -2.12 1.30 -0.03
Cl -4.51 -1.39 0.16
Cl -4.01 -3.31 0.18
Cl -3.18 -6.47 0.10
Cl -1.32 -5.76 0.01
Cl -0.60 -2.06 0.01
Cl 0.60 -0.47 -0.02
Cl 4.11 -0.23 -0.06
Cl 7.15 1.02 0.04
Cl 8.85 2.05 0.10
Cl 4.24 2.92 0.01
Cl 2.26 3.14 -0.04
Cl -3.98 2.03 -0.01
Cl -7.21 2.66 0.01
Cl -7.37 0.68 0.07
Cl 1.71 -4.79 -0.10
Cl 2.38 -6.66 -0.14
Cl 3.81 -2.20 -0.09